Acidities (calculated, isolated molecules, 298.15 K, ±3 kJ/mol)

c1cc2nc(C3CC3)[nH]c2cc1C1CC1

ion formed: atom | deprotonation enthalpy (kJ/mol)
c1cc2nc(C3CC3)[n-]c2cc1C1CC1: N | 1427

c1ccc(-c2nc3ccccc3[nH]2)cc1

c1ccc(-c2nc3ccccc3[n-]2)cc1: N | 1404

c1ccc(Cc2ccc3nc[nH]c3c2)cc1

c1ccc(Cc2ccc3nc[n-]c3c2)cc1: N | 1418

c1ccc2[nH]c(C3CC3)nc2c1

c1ccc2[n-]c(C3CC3)nc2c1: N | 1420

c1ccc2[nH]cnc2c1

c1ccc2[n-]cnc2c1: N | 1426

c1nc2ccc(C3CC3)cc2[nH]1

c1nc2ccc(C3CC3)cc2[n-]1: N | 1427

C#Cc1ccc2ccc(-c3ccccc3)nc2c1

[C-]#Cc1ccc2ccc(-c3ccccc3)nc2c1: C | 1532

C#Cc1ccc2ccc(C#N)nc2c1

[C-]#Cc1ccc2ccc(C#N)nc2c1: C | 1506

C#Cc1ccc2ccc(C(=O)O)cc2n1

C#Cc1ccc2ccc(C(=O)[O-])cc2n1: O | 1404
[C-]#Cc1ccc2ccc(C(=O)O)cc2n1: C | 1513